## Proton affinities (computed, isolated molecules, 298.15 K, ±0.02 eV)

### CS(=O)(=O)CCCS(C)(=O)=O

| ion formed | atom | proton affinity (eV) |
| --- | --- | --- |
| CS(=O)(=O)CCCS(C)(=O)=[OH+] | O | 9.075 |

### COC1CC([N+](=O)[O-])C(=O)O1

| ion formed | atom | proton affinity (eV) |
| --- | --- | --- |
| COC1CC([N+](=O)[O-])C(=[OH+])O1 | O | 8.442 |
| C[OH+]C1CC([N+](=O)[O-])C(=O)O1 | O | 8.232 |